# Enthalpies of isomers of C15H19N3O5S, computed (gas phase, 298.15 K, ±1.4 kJ/mol)

{"isomer": "CS(=O)(=O)c1cc2onnc2cc1[C@H](O)[C@H]1C[C@H]2CCCO[C@@H]2N1", "relative_enthalpy_kj_per_mol": 36.3}
{"isomer": "CS(=O)(=O)c1cc2onnc2cc1[C@H](O)[C@H]1C[C@@H]2CCCO[C@H]2N1", "relative_enthalpy_kj_per_mol": 38.0}
{"isomer": "CS(=O)(=O)c1cc2onnc2cc1[C@H](O)[C@H]1C[C@H]2CCCO[C@H]2N1", "relative_enthalpy_kj_per_mol": 0.0}
{"isomer": "CS(=O)(=O)c1cc2onnc2cc1[C@H](O)[C@H]1C[C@@H]2CCCO[C@@H]2N1", "relative_enthalpy_kj_per_mol": 24.1}